## Computed vibrations of CN(C)c1cc(-c2ccccc2)n[nH]1, C11H13N3 (isolated molecules, harmonic)

Vibrational wavenumbers, cm⁻¹: 12, 34, 83, 104, 161, 201, 212, 258, 270, 297, 359, 407, 419, 423, 438, 521, 533, 623, 629, 690, 695, 706, 710, 749, 789, 858, 933, 951, 967, 989, 1006, 1017, 1046, 1048, 1082, 1084, 1099, 1128, 1158, 1172, 1178, 1199, 1214, 1246, 1299, 1319, 1345, 1361, 1434, 1450, 1469, 1480, 1486, 1500, 1503, 1510, 1520, 1531, 1560, 1627, 1639, 1658, 2986, 2990, 3088, 3099, 3134, 3142, 3178, 3185, 3195, 3205, 3212, 3282, 3702
Zero-point energy: 141.2 kcal/mol
Entropy at 298.15 K (vibrations below 60 cm^-1 counted as 60): 464.0 J/(mol K)
Rotational constants (GHz): 2.226, 0.327, 0.287